Bond lengths and angles, computed (isolated molecules, atoms numbered as in the SMILES, hydrogens last):

CC(C)(C)[C@H]1CCC[C@H](C(=O)Oc2nn[nH]n2)CC1

| bond | length (Å) |
| --- | --- |
| C1-C2 | 1.530 |
| C2-C3 | 1.531 |
| C2-C4 | 1.531 |
| C2-C5 | 1.556 |
| C5-C6 | 1.532 |
| C6-C7 | 1.530 |
| C7-C8 | 1.529 |
| C8-C9 | 1.528 |
| C9-C10 | 1.504 |
| C10=O11 | 1.194 |
| C10-O12 | 1.388 |
| O12-C13 | 1.349 |
| C13:N14 | 1.345 |
| N14:N15 | 1.309 |
| N15:N16 | 1.318 |
| N16:N17 | 1.323 |
| C9-C18 | 1.540 |
| C18-C19 | 1.531 |
| C19-C5 | 1.536 |
| N17:C13 | 1.321 |

| angle | value (degrees) |
| --- | --- |
| C1-C2-C3 | 108.6 |
| C1-C2-C4 | 108.9 |
| C1-C2-C5 | 111.7 |
| C3-C2-C4 | 107.0 |
| C3-C2-C5 | 110.8 |
| C4-C2-C5 | 109.7 |
| C2-C5-C6 | 112.6 |
| C2-C5-C19 | 111.9 |
| C6-C5-C19 | 112.6 |
| C5-C6-C7 | 116.6 |
| C6-C7-C8 | 114.1 |
| C7-C8-C9 | 114.9 |
| C8-C9-C10 | 110.5 |
| C8-C9-C18 | 114.6 |

CC(C)(C)[C@H]1CCC[C@@H](C(=O)Oc2nn[nH]n2)CC1

| bond | length (Å) |
| --- | --- |
| C1-C2 | 1.530 |
| C2-C3 | 1.530 |
| C2-C4 | 1.529 |
| C2-C5 | 1.553 |
| C5-C6 | 1.537 |
| C6-C7 | 1.529 |
| C7-C8 | 1.524 |
| C8-C9 | 1.526 |
| C9-C10 | 1.502 |
| C10=O11 | 1.193 |
| C10-O12 | 1.389 |
| O12-C13 | 1.349 |
| C13:N14 | 1.345 |
| N14:N15 | 1.309 |
| N15:N16 | 1.318 |
| N16:N17 | 1.323 |
| C9-C18 | 1.543 |
| C18-C19 | 1.528 |
| C19-C5 | 1.535 |
| N17:C13 | 1.321 |

| angle | value (degrees) |
| --- | --- |
| C1-C2-C3 | 107.3 |
| C1-C2-C4 | 109.0 |
| C1-C2-C5 | 109.5 |
| C3-C2-C4 | 108.9 |
| C3-C2-C5 | 110.3 |
| C4-C2-C5 | 111.6 |
| C2-C5-C6 | 112.9 |
| C2-C5-C19 | 112.0 |
| C6-C5-C19 | 112.5 |
| C5-C6-C7 | 113.2 |
| C6-C7-C8 | 116.3 |
| C7-C8-C9 | 114.8 |
| C8-C9-C10 | 109.5 |
| C8-C9-C18 | 112.2 |

CC(C)N(CN)[C@H]1CCS[C@H](NC(=O)Nc2ccccc2)O1

| bond | length (Å) |
| --- | --- |
| C1-C2 | 1.532 |
| C2-C3 | 1.521 |
| C2-N4 | 1.470 |
| N4-C5 | 1.469 |
| C5-N6 | 1.440 |
| N4-C7 | 1.430 |
| C7-C8 | 1.525 |
| C8-C9 | 1.524 |
| C9-S10 | 1.811 |
| S10-C11 | 1.813 |
| C11-N12 | 1.448 |
| N12-C13 | 1.397 |
| C13=O14 | 1.216 |
| C13-N15 | 1.367 |
| N15-C16 | 1.404 |
| C16:C17 | 1.395 |
| C17:C18 | 1.391 |
| C18:C19 | 1.389 |
| C19:C20 | 1.391 |
| C20:C21 | 1.387 |
| C11-O22 | 1.404 |
| O22-C7 | 1.444 |
| C21:C16 | 1.399 |

| angle | value (degrees) |
| --- | --- |
| C1-C2-C3 | 111.1 |
| C1-C2-N4 | 115.8 |
| C3-C2-N4 | 112.4 |
| C2-N4-C5 | 113.3 |
| C2-N4-C7 | 121.1 |
| C5-N4-C7 | 112.9 |
| N4-C5-N6 | 116.0 |
| N4-C7-C8 | 119.6 |
| N4-C7-O22 | 106.9 |
| C8-C7-O22 | 109.1 |
| C7-C8-C9 | 110.4 |
| C8-C9-S10 | 111.6 |
| C9-S10-C11 | 96.8 |
| S10-C11-N12 | 109.7 |

CC(C)N(CN)[C@H]1CCS[C@@H](NC(=O)Nc2ccccc2)O1

| bond | length (Å) |
| --- | --- |
| C1-C2 | 1.527 |
| C2-C3 | 1.522 |
| C2-N4 | 1.472 |
| N4-C5 | 1.463 |
| C5-N6 | 1.447 |
| N4-C7 | 1.422 |
| C7-C8 | 1.545 |
| C8-C9 | 1.521 |
| C9-S10 | 1.812 |
| S10-C11 | 1.837 |
| C11-N12 | 1.423 |
| N12-C13 | 1.388 |
| C13=O14 | 1.214 |
| C13-N15 | 1.372 |
| N15-C16 | 1.405 |
| C16:C17 | 1.395 |
| C17:C18 | 1.391 |
| C18:C19 | 1.389 |
| C19:C20 | 1.391 |
| C20:C21 | 1.386 |
| C11-O22 | 1.398 |
| O22-C7 | 1.451 |
| C21:C16 | 1.397 |

| angle | value (degrees) |
| --- | --- |
| C1-C2-C3 | 111.0 |
| C1-C2-N4 | 115.3 |
| C3-C2-N4 | 110.8 |
| C2-N4-C5 | 113.6 |
| C2-N4-C7 | 116.4 |
| C5-N4-C7 | 114.1 |
| N4-C5-N6 | 114.8 |
| N4-C7-C8 | 112.7 |
| N4-C7-O22 | 110.4 |
| C8-C7-O22 | 109.4 |
| C7-C8-C9 | 112.9 |
| C8-C9-S10 | 112.3 |
| C9-S10-C11 | 96.9 |
| S10-C11-N12 | 108.0 |

CCCSCC(=O)O

| bond | length (Å) |
| --- | --- |
| C1-C2 | 1.523 |
| C2-C3 | 1.519 |
| C3-S4 | 1.809 |
| S4-C5 | 1.812 |
| C5-C6 | 1.499 |
| C6=O7 | 1.205 |
| C6-O8 | 1.345 |

| angle | value (degrees) |
| --- | --- |
| C1-C2-C3 | 111.0 |
| C2-C3-S4 | 115.1 |
| C3-S4-C5 | 101.4 |
| S4-C5-C6 | 110.2 |
| C5-C6-O7 | 124.5 |
| C5-C6-O8 | 112.5 |
| O7-C6-O8 | 123.0 |

C#C/C=C/Br

| bond | length (Å) |
| --- | --- |
| C1#C2 | 1.207 |
| C2-C3 | 1.424 |
| C3=C4 | 1.335 |
| C4-Br5 | 1.874 |

| angle | value (degrees) |
| --- | --- |
| C1-C2-C3 | 178.9 |
| C2-C3-C4 | 121.4 |
| C3-C4-Br5 | 122.1 |